# Reaction enthalpies from bond strengths, computed (gas phase, 298.15 K, bond dissociation enthalpies in kJ/mol, ±2 kJ/mol)

NC1CC(=O)N(S)C1 + C (methane) -> CN1CC(N)CC1=O + S (hydrogen sulfide): ΔH -39.1 kJ/mol
  broken: N-S in NC1CC(=O)N(S)C1 295.6, C-H in C (methane) 438.0
  formed: N-C in CN1CC(N)CC1=O 392.2, S-H in S (hydrogen sulfide) 380.5

NCC1CC(=O)N(F)C1 + S (hydrogen sulfide) -> NCS + O=C1CCCN1F: ΔH 20.0 kJ/mol
  broken: C-C in NCC1CC(=O)N(F)C1 344.3, S-H in S (hydrogen sulfide) 380.5
  formed: C-S in NCS 288.9, C-H in O=C1CCCN1F 415.9

NCC1CC(=O)N(S)C1 + Cl (hydrogen chloride) -> NCCl + O=C1CCCN1S: ΔH 11.7 kJ/mol
  broken: C-C in NCC1CC(=O)N(S)C1 335.1, Cl-H in Cl (hydrogen chloride) 431.1
  formed: C-Cl in NCCl 342.8, C-H in O=C1CCCN1S 411.7